**Bond dissociation enthalpies, computed (isolated molecules, 298.15 K, some bonds left out, from a machine-learned potential, ±3 kJ/mol)**

CC(=O)Oc1cc2cccc(S)c2[nH]1

bond: radicals formed | bond dissociation enthalpy (kJ/mol)
C-H: CC(=O)Oc1[c]c2cccc(S)c2[nH]1 + [H] (hydrogen atom) | 506.6
C-H: CC(=O)Oc1cc2cc[c]c(S)c2[nH]1 + [H] (hydrogen atom) | 477.1
C-H: CC(=O)Oc1cc2[c]ccc(S)c2[nH]1 + [H] (hydrogen atom) | 474.1
C-H: CC(=O)Oc1cc2c[c]cc(S)c2[nH]1 + [H] (hydrogen atom) | 472.8
C-O: CC([O])=O + Sc1cccc2c[c][nH]c12 | 443.9
C-H: [CH2]C(=O)Oc1cc2cccc(S)c2[nH]1 + [H] (hydrogen atom) | 410.2
C-C: [CH3] (methyl radical) + O=[C]Oc1cc2cccc(S)c2[nH]1 | 398.6
C-S: CC(=O)Oc1cc2ccc[c]c2[nH]1 + [SH] (sulfanyl radical) | 376.8
N-H: CC(=O)OC1=Cc2cccc(S)c2[N]1 + [H] (hydrogen atom) | 375.6
S-H: CC(=O)Oc1cc2cccc([S])c2[nH]1 + [H] (hydrogen atom) | 321.1
C-O: C[C]=O (acetyl radical) + [O]c1cc2cccc(S)c2[nH]1 | 247.5

CC(=O)Oc1cccc2cc(Br)[nH]c12

C-H: CC(=O)Oc1cccc2[c]c(Br)[nH]c12 + [H] (hydrogen atom) | 500.3
C-H: CC(=O)Oc1[c]ccc2cc(Br)[nH]c12 + [H] (hydrogen atom) | 474.5
C-H: CC(=O)Oc1c[c]cc2cc(Br)[nH]c12 + [H] (hydrogen atom) | 473.8
C-H: CC(=O)Oc1cc[c]c2cc(Br)[nH]c12 + [H] (hydrogen atom) | 470.7
C-O: CC([O])=O + Brc1cc2ccc[c]c2[nH]1 | 418.1
C-H: [CH2]C(=O)Oc1cccc2cc(Br)[nH]c12 + [H] (hydrogen atom) | 405.5
C-C: [CH3] (methyl radical) + O=[C]Oc1cccc2cc(Br)[nH]c12 | 388.3
N-H: CC(=O)Oc1cccc2c1[N]C(Br)=C2 + [H] (hydrogen atom) | 377.6
C-Br: CC(=O)Oc1cccc2c[c][nH]c12 + [Br] (bromine atom) | 355.4
C-O: C[C]=O (acetyl radical) + [O]c1cccc2cc(Br)[nH]c12 | 286.5

CC(=O)Oc1cccc2cc(C#N)[nH]c12

C-C: CC(=O)Oc1cccc2c[c][nH]c12 + [C]#N | 576.1
C-H: CC(=O)Oc1cccc2[c]c(C#N)[nH]c12 + [H] (hydrogen atom) | 506.6
C-H: CC(=O)Oc1cc[c]c2cc(C#N)[nH]c12 + [H] (hydrogen atom) | 478.1
C-H: CC(=O)Oc1[c]ccc2cc(C#N)[nH]c12 + [H] (hydrogen atom) | 475.7
C-H: CC(=O)Oc1c[c]cc2cc(C#N)[nH]c12 + [H] (hydrogen atom) | 474.7
C-O: CC([O])=O + N#Cc1cc2ccc[c]c2[nH]1 | 418.5
C-H: [CH2]C(=O)Oc1cccc2cc(C#N)[nH]c12 + [H] (hydrogen atom) | 405.9
N-H: CC(=O)Oc1cccc2c1[N]C(C#N)=C2 + [H] (hydrogen atom) | 392.4
C-C: [CH3] (methyl radical) + N#Cc1cc2cccc(O[C]=O)c2[nH]1 | 391.0
C-O: C[C]=O (acetyl radical) + N#Cc1cc2cccc([O])c2[nH]1 | 288.6

CC(=O)Oc1cccc2cc(C(C)=O)[nH]c12

C-H: CC(=O)Oc1cccc2[c]c(C(C)=O)[nH]c12 + [H] (hydrogen atom) | 501.3
C-H: CC(=O)Oc1[c]ccc2cc(C(C)=O)[nH]c12 + [H] (hydrogen atom) | 477.7
C-H: CC(=O)Oc1cc[c]c2cc(C(C)=O)[nH]c12 + [H] (hydrogen atom) | 476.5
C-H: CC(=O)Oc1c[c]cc2cc(C(C)=O)[nH]c12 + [H] (hydrogen atom) | 475.0
C-C: CC(=O)Oc1cccc2c[c][nH]c12 + C[C]=O (acetyl radical) | 450.7
C-O: CC([O])=O + CC(=O)c1cc2ccc[c]c2[nH]1 | 420.9
C-H: [CH2]C(=O)Oc1cccc2cc(C(C)=O)[nH]c12 + [H] (hydrogen atom) | 411.8
C-H: [CH2]C(=O)c1cc2cccc(OC(C)=O)c2[nH]1 + [H] (hydrogen atom) | 402.3
N-H: CC(=O)Oc1cccc2c1[N]C(C(C)=O)=C2 + [H] (hydrogen atom) | 400.2
C-C: [CH3] (methyl radical) + CC(=O)c1cc2cccc(O[C]=O)c2[nH]1 | 392.4
C-C: CC(=O)Oc1cccc2cc([C]=O)[nH]c12 + [CH3] (methyl radical) | 366.2
C-O: C[C]=O (acetyl radical) + CC(=O)c1cc2cccc([O])c2[nH]1 | 290.6

CC(=O)Oc1cccc2cc(C(C)C)[nH]c12

C-H: CC(=O)Oc1cccc2[c]c(C(C)C)[nH]c12 + [H] (hydrogen atom) | 500.4
C-H: CC(=O)Oc1[c]ccc2cc(C(C)C)[nH]c12 + [H] (hydrogen atom) | 480.2
C-H: CC(=O)Oc1cc[c]c2cc(C(C)C)[nH]c12 + [H] (hydrogen atom) | 475.4
C-H: CC(=O)Oc1c[c]cc2cc(C(C)C)[nH]c12 + [H] (hydrogen atom) | 474.2
C-C: CC(=O)Oc1cccc2c[c][nH]c12 + C[CH]C (isopropyl radical) | 456.4
C-H: [CH2]C(C)c1cc2cccc(OC(C)=O)c2[nH]1 + [H] (hydrogen atom) | 426.3
C-O: CC([O])=O + CC(C)c1cc2ccc[c]c2[nH]1 | 424.7
C-H: [CH2]C(=O)Oc1cccc2cc(C(C)C)[nH]c12 + [H] (hydrogen atom) | 411.3
C-C: [CH3] (methyl radical) + CC(C)c1cc2cccc(O[C]=O)c2[nH]1 | 393.4
N-H: CC(=O)Oc1cccc2c1[N]C(C(C)C)=C2 + [H] (hydrogen atom) | 386.6
C-H: C[C](C)c1cc2cccc(OC(C)=O)c2[nH]1 + [H] (hydrogen atom) | 348.8
C-C: C[CH]c1cc2cccc(OC(C)=O)c2[nH]1 + [CH3] (methyl radical) | 312.2
C-O: C[C]=O (acetyl radical) + CC(C)c1cc2cccc([O])c2[nH]1 | 289.6

CC(=O)Oc1cccc2cc(C(N)=O)[nH]c12

C-H: CC(=O)Oc1cccc2[c]c(C(N)=O)[nH]c12 + [H] (hydrogen atom) | 497.0
C-H: CC(=O)Oc1cc[c]c2cc(C(N)=O)[nH]c12 + [H] (hydrogen atom) | 476.4
C-H: CC(=O)Oc1[c]ccc2cc(C(N)=O)[nH]c12 + [H] (hydrogen atom) | 475.6
C-H: CC(=O)Oc1c[c]cc2cc(C(N)=O)[nH]c12 + [H] (hydrogen atom) | 472.9
C-C: CC(=O)Oc1cccc2c[c][nH]c12 + N[C]=O | 457.1
C-N: CC(=O)Oc1cccc2cc([C]=O)[nH]c12 + [NH2] (amino radical) | 415.9
C-H: [CH2]C(=O)Oc1cccc2cc(C(N)=O)[nH]c12 + [H] (hydrogen atom) | 411.9
C-C: [CH3] (methyl radical) + NC(=O)c1cc2cccc(O[C]=O)c2[nH]1 | 389.8
N-H: CC(=O)Oc1cccc2c1[N]C(C(N)=O)=C2 + [H] (hydrogen atom) | 385.1
C-O: C[C]=O (acetyl radical) + NC(=O)c1cc2cccc([O])c2[nH]1 | 288.5

CC(=O)Oc1cccc2cc(C)[nH]c12

C-H: CC(=O)Oc1cccc2[c]c(C)[nH]c12 + [H] (hydrogen atom) | 501.6
C-H: CC(=O)Oc1[c]ccc2cc(C)[nH]c12 + [H] (hydrogen atom) | 480.3
C-H: CC(=O)Oc1cc[c]c2cc(C)[nH]c12 + [H] (hydrogen atom) | 475.4
C-H: CC(=O)Oc1c[c]cc2cc(C)[nH]c12 + [H] (hydrogen atom) | 474.2
C-C: CC(=O)Oc1cccc2c[c][nH]c12 + [CH3] (methyl radical) | 465.8
C-O: CC([O])=O + Cc1cc2ccc[c]c2[nH]1 | 423.9
C-H: [CH2]C(=O)Oc1cccc2cc(C)[nH]c12 + [H] (hydrogen atom) | 411.5
C-C: [CH3] (methyl radical) + Cc1cc2cccc(O[C]=O)c2[nH]1 | 392.1
N-H: CC(=O)Oc1cccc2c1[N]C(C)=C2 + [H] (hydrogen atom) | 386.2
C-H: [CH2]c1cc2cccc(OC(C)=O)c2[nH]1 + [H] (hydrogen atom) | 365.2
C-O: C[C]=O (acetyl radical) + Cc1cc2cccc([O])c2[nH]1 | 289.5

CC(=O)Oc1cccc2cc(C=O)[nH]c12

C-H: CC(=O)Oc1cccc2[c]c(C=O)[nH]c12 + [H] (hydrogen atom) | 503.4
C-H: CC(=O)Oc1cc[c]c2cc(C=O)[nH]c12 + [H] (hydrogen atom) | 477.2
C-H: CC(=O)Oc1[c]ccc2cc(C=O)[nH]c12 + [H] (hydrogen atom) | 475.4
C-H: CC(=O)Oc1c[c]cc2cc(C=O)[nH]c12 + [H] (hydrogen atom) | 474.4
C-C: CC(=O)Oc1cccc2c[c][nH]c12 + [CH]=O (formyl radical) | 448.1
C-O: CC([O])=O + O=Cc1cc2ccc[c]c2[nH]1 | 418.6
C-H: [CH2]C(=O)Oc1cccc2cc(C=O)[nH]c12 + [H] (hydrogen atom) | 409.3
N-H: CC(=O)Oc1cccc2c1[N]C(C=O)=C2 + [H] (hydrogen atom) | 400.0
C-C: [CH3] (methyl radical) + O=[C]Oc1cccc2cc(C=O)[nH]c12 | 390.8
C-H: CC(=O)Oc1cccc2cc([C]=O)[nH]c12 + [H] (hydrogen atom) | 383.5
C-O: C[C]=O (acetyl radical) + [O]c1cccc2cc(C=O)[nH]c12 | 289.3